Bond lengths and angles (computed, gas phase, atoms numbered as in the SMILES, hydrogens last)

CSC/C=C\F:

| bond | length (Å) |
| --- | --- |
| C1-S2 | 1.799 |
| S2-C3 | 1.814 |
| C3-C4 | 1.490 |
| C4=C5 | 1.326 |
| C5-F6 | 1.346 |

| angle | value (degrees) |
| --- | --- |
| C1-S2-C3 | 99.0 |
| S2-C3-C4 | 112.1 |
| C3-C4-C5 | 124.6 |
| C4-C5-F6 | 121.8 |

CSC/C=C/N:

| bond | length (Å) |
| --- | --- |
| C1-S2 | 1.798 |
| S2-C3 | 1.819 |
| C3-C4 | 1.488 |
| C4=C5 | 1.337 |
| C5-N6 | 1.395 |

| angle | value (degrees) |
| --- | --- |
| C1-S2-C3 | 99.1 |
| S2-C3-C4 | 113.4 |
| C3-C4-C5 | 122.6 |
| C4-C5-N6 | 125.9 |

CSC/C=C\N:

| bond | length (Å) |
| --- | --- |
| C1-S2 | 1.798 |
| S2-C3 | 1.825 |
| C3-C4 | 1.496 |
| C4=C5 | 1.341 |
| C5-N6 | 1.386 |

| angle | value (degrees) |
| --- | --- |
| C1-S2-C3 | 99.7 |
| S2-C3-C4 | 115.7 |
| C3-C4-C5 | 123.7 |
| C4-C5-N6 | 124.7 |